Reaction energies, calculated (isolated molecules, 298.15 K, ±3 kJ/mol):

reaction,reaction enthalpy (kJ/mol)
O=C(O)c1cnc[nH]1 + O[N+](=O)[O-] → O=C(O)c1cnc([N+](=O)[O-])[nH]1 + O,-99
O=C(O)c1cnc[nH]1 + ClCl → O=C(O)c1cnc(Cl)[nH]1 + Cl,-112
O=C(O)c1cnc[nH]1 + O[N+](=O)[O-] → O=C(O)c1[nH]cnc1[N+](=O)[O-] + O,-109
O=C(O)c1cnc[nH]1 + ClCl → O=C(O)c1[nH]cnc1Cl + Cl,-110
O=C(O)c1cnc[nH]1 + CN → CNC(=O)c1cnc[nH]1 + O,-31
O=C(O)c1cnc[nH]1 + C → Cc1cnc[nH]1 + O=CO,47
O=C(O)c1cnc[nH]1 + CO → COC(=O)c1cnc[nH]1 + O,-21
O=C(O)c1cnc[nH]1 → c1c[nH]cn1 + O=C=O,-8
CC(=O)NCN=C=O + C → CC + O=C=NCNC=O,38
CC(=O)NCN=C=O + O → CC(=O)O + NCN=C=O,6
CC(=O)NCN=C=O + ClCl → O=C=NCNC(=O)CCl + Cl,-96
CC(=O)NCN=C=O + ClCl → CC(=O)NC(Cl)N=C=O + Cl,-128